Geometry and vibrations, computed (gas phase, Å, at the energy minimum)

**COCCC(=O)[C@H](O)OC(F)(F)F, C6H9F3O4**

22
COCCC(=O)[C@H](O)OC(F)(F)F C6H9F3O4
C 0.11 0.73 -2.85
O -0.04 -0.35 -1.95
C -1.14 -0.15 -1.08
C -1.19 -1.33 -0.14
C 0.11 -1.59 0.56
O 0.53 -2.70 0.79
C 0.95 -0.40 1.06
O 2.11 -0.82 1.63
O 0.06 0.23 2.02
C 0.29 1.52 2.28
F 1.52 1.76 2.72
F 0.12 2.29 1.19
F -0.57 1.92 3.20
H 0.28 1.67 -2.32
H 0.98 0.51 -3.47
H -0.77 0.83 -3.49
H -2.07 -0.09 -1.66
H -1.03 0.80 -0.54
H -1.94 -1.14 0.63
H -1.46 -2.24 -0.67
H 1.16 0.32 0.27
H 2.00 -1.77 1.79

Vibrational wavenumbers, cm⁻¹: 23, 32, 68, 78, 92, 113, 154, 190, 223, 254, 282, 337, 363, 400, 428, 513, 526, 536, 583, 609, 633, 679, 698, 831, 871, 904, 973, 1035, 1040, 1074, 1164, 1170, 1184, 1195, 1207, 1214, 1262, 1274, 1281, 1302, 1336, 1374, 1404, 1426, 1455, 1483, 1484, 1501, 1515, 1542, 1787, 3000, 3008, 3042, 3061, 3062, 3115, 3129, 3150, 3687
Zero-point energy: 4.424 eV
Entropy at 298.15 K (vibrations below 60 cm^-1 counted as 60): 487.6 J/(mol K)
Rotational constants (GHz): 1.009, 0.555, 0.450

**COc1ccc([C@H](O)C(=O)CC#N)cc1, C11H11NO3**

26
COc1ccc([C@H](O)C(=O)CC#N)cc1 C11H11NO3
C -2.00 2.72 -2.65
O -1.65 1.36 -2.77
C -0.82 0.85 -1.82
C -0.30 1.58 -0.75
C 0.54 0.95 0.16
C 0.88 -0.38 0.02
C 1.76 -1.08 1.03
O 2.81 -1.79 0.43
C 0.91 -2.04 1.85
O 1.15 -3.22 1.86
C -0.30 -1.49 2.59
C -0.05 -0.21 3.24
N 0.17 0.81 3.75
C 0.37 -1.10 -1.06
C -0.47 -0.50 -1.97
H -2.52 2.91 -1.71
H -1.12 3.36 -2.71
H -2.67 2.93 -3.48
H -0.54 2.62 -0.62
H 0.94 1.52 0.99
H 2.17 -0.33 1.72
H 2.72 -2.71 0.72
H -0.61 -2.23 3.33
H -1.11 -1.36 1.87
H 0.64 -2.14 -1.19
H -0.88 -1.04 -2.82

Vibrational wavenumbers, cm⁻¹: 32, 44, 62, 70, 102, 125, 166, 174, 245, 262, 296, 343, 349, 362, 397, 422, 428, 470, 498, 523, 570, 589, 644, 672, 741, 780, 824, 830, 846, 875, 944, 963, 973, 982, 1029, 1080, 1111, 1133, 1183, 1184, 1196, 1209, 1214, 1228, 1270, 1291, 1309, 1327, 1341, 1377, 1428, 1448, 1457, 1480, 1507, 1517, 1554, 1632, 1662, 1775, 2302, 3018, 3025, 3063, 3095, 3135, 3162, 3184, 3184, 3208, 3224, 3726
Zero-point energy: 5.509 eV
Entropy at 298.15 K (vibrations below 60 cm^-1 counted as 60): 502.5 J/(mol K)
Rotational constants (GHz): 1.025, 0.366, 0.309

**COc1ccc([C@H](O)C(=O)CSC)cc1, C11H14O3S**

29
COc1ccc([C@H](O)C(=O)CSC)cc1 C11H14O3S
C -3.28 -1.02 -3.65
O -1.87 -1.00 -3.66
C -1.25 -0.41 -2.61
C -1.91 0.17 -1.53
C -1.17 0.74 -0.50
C 0.22 0.74 -0.52
C 1.02 1.32 0.62
O 2.02 2.18 0.18
C 1.65 0.18 1.42
O 2.86 0.10 1.50
C 0.74 -0.78 2.13
S 0.28 -0.07 3.73
C 1.88 -0.11 4.56
C 0.87 0.16 -1.61
C 0.15 -0.41 -2.64
H -3.58 -1.53 -4.56
H -3.66 -1.57 -2.79
H -3.69 -0.01 -3.64
H -2.99 0.20 -1.49
H -1.69 1.21 0.33
H 0.33 1.85 1.30
H 2.86 1.80 0.49
H 1.25 -1.74 2.28
H -0.19 -0.93 1.59
H 2.62 0.48 4.02
H 2.23 -1.14 4.66
H 1.72 0.31 5.55
H 1.95 0.16 -1.65
H 0.64 -0.87 -3.49

Vibrational wavenumbers, cm⁻¹: 22, 32, 40, 65, 93, 103, 150, 158, 168, 184, 243, 265, 282, 308, 358, 375, 422, 432, 456, 480, 530, 579, 589, 644, 677, 711, 740, 756, 798, 824, 839, 867, 883, 907, 952, 982, 985, 1013, 1030, 1082, 1096, 1125, 1146, 1183, 1193, 1213, 1220, 1227, 1236, 1279, 1292, 1325, 1338, 1364, 1378, 1432, 1456, 1459, 1474, 1480, 1490, 1507, 1517, 1553, 1632, 1663, 1749, 3022, 3025, 3049, 3073, 3091, 3141, 3144, 3153, 3160, 3169, 3187, 3208, 3221, 3701
Zero-point energy: 6.347 eV
Entropy at 298.15 K (vibrations below 60 cm^-1 counted as 60): 530.5 J/(mol K)
Rotational constants (GHz): 1.099, 0.251, 0.225

**COc1ccc(CC(=O)[C@H](O)C(N)=O)cc1, C11H13NO4**

29
COc1ccc(CC(=O)[C@H](O)C(N)=O)cc1 C11H13NO4
C 4.20 1.19 2.37
O 2.81 1.20 2.67
C 1.96 1.11 1.62
C 0.60 1.13 1.94
C -0.36 1.05 0.94
C 0.02 0.94 -0.40
C -1.01 0.81 -1.49
C -1.14 -0.63 -1.91
O -0.78 -1.04 -3.00
C -1.70 -1.65 -0.92
O -1.60 -2.94 -1.47
C -3.14 -1.30 -0.54
N -4.05 -2.20 -0.96
O -3.40 -0.28 0.07
C 1.38 0.91 -0.70
C 2.35 1.00 0.29
H 4.47 2.04 1.74
H 4.71 1.27 3.33
H 4.49 0.26 1.88
H 0.31 1.22 2.98
H -1.41 1.05 1.20
H -1.98 1.15 -1.12
H -0.72 1.38 -2.37
H -1.12 -1.57 0.00
H -1.22 -2.80 -2.35
H -3.73 -3.05 -1.38
H -5.01 -2.07 -0.70
H 1.69 0.82 -1.74
H 3.39 0.98 0.02

Vibrational wavenumbers, cm⁻¹: 26, 37, 46, 64, 89, 96, 151, 168, 245, 257, 290, 314, 339, 362, 373, 407, 425, 425, 476, 522, 527, 548, 564, 596, 637, 647, 690, 706, 738, 764, 827, 838, 854, 906, 919, 953, 971, 990, 1032, 1082, 1102, 1106, 1134, 1172, 1183, 1198, 1210, 1214, 1225, 1271, 1293, 1321, 1334, 1337, 1355, 1391, 1427, 1457, 1469, 1480, 1507, 1518, 1554, 1598, 1629, 1662, 1755, 1762, 3022, 3051, 3073, 3090, 3136, 3159, 3173, 3185, 3207, 3221, 3597, 3650, 3740
Zero-point energy: 6.315 eV
Entropy at 298.15 K (vibrations below 60 cm^-1 counted as 60): 521.6 J/(mol K)
Rotational constants (GHz): 1.116, 0.256, 0.238